## Computed geometry (isolated molecules, Å, at the energy minimum)

46
C18H22N4S2
C -2.8571 -0.9028 -0.0875
H 0.4571 2.0734 2.1691
H 2.6556 1.5367 2.7590
C -2.7204 1.3717 -0.8810
H -5.6977 -1.7284 3.2224
C -5.6799 0.3469 2.5913
H 3.6973 -1.8994 -0.0739
C -3.8398 -0.5084 0.8510
H 1.7184 -1.9673 -2.1790
H 1.0277 -2.1475 0.5008
C 2.5074 1.5325 1.6786
C -3.6728 1.7792 0.0122
C 0.4303 0.2673 0.9937
S 3.2284 1.2899 -1.4256
H 0.6232 -0.4370 1.8103
H 2.8460 -0.5997 1.7301
H -6.4292 0.6564 3.3091
C 3.6094 0.1331 -2.7635
H -2.5477 -1.9396 -0.0969
H -0.6481 0.3216 0.8740
C 3.1705 -1.3754 -0.8744
C -1.2373 -0.3940 -1.9185
C -2.2978 0.0163 -0.9392
H -2.2596 2.0879 -1.5486
N -4.3632 -1.4412 1.6943
C -4.2526 0.8444 0.9039
H 4.1139 -1.9922 -2.7215
H 0.8604 2.2890 0.4792
N -5.1910 1.2670 1.7942
C 2.6281 -0.0292 -0.3134
N 1.9957 -2.1872 -1.2266
C 4.0952 -1.1265 -2.0565
S 0.3345 0.5097 -1.7895
H -4.0033 2.8067 0.0674
H 5.1080 -0.9611 -1.6911
C -5.2650 -1.0061 2.5414
H -1.0327 -1.4593 -1.8383
N 0.9212 -1.7164 -0.4113
C 1.0093 1.6338 1.3395
H 3.0386 2.4003 1.2862
C 3.1187 0.2548 1.1037
H 4.2078 0.3099 1.1012
H -1.5616 -0.1749 -2.9377
H 2.7101 -0.0464 -3.3523
H 4.3701 0.5791 -3.4001
C 1.0738 -0.2674 -0.2866

Structure: c1cnc2cc(CS[C@]34CCCC[C@]35SCC[C@@H]5NN4)ccc2n1

46
C18H22N4S2
H -1.6445 -0.5685 0.9770
C 0.2254 -0.0369 -1.1018
H -2.4193 -1.1768 -3.0108
C 0.2127 1.6184 5.9047
C -0.4868 0.8582 -0.1095
C 1.3065 1.0343 4.0084
C 0.4952 -0.1211 3.8931
H -0.6301 -1.4991 -4.7265
N 1.7174 -0.5471 -2.8129
N 1.1516 1.9122 5.0398
H -1.0719 1.3885 -5.4743
C 0.6807 -0.9987 2.8048
H -3.2312 -1.2835 -0.5488
H -0.6348 1.8355 -0.5784
H 0.7063 0.9319 -3.6063
C -0.6385 -0.0897 -2.3841
H 0.0676 2.2992 6.7342
N -0.4757 -0.3994 4.8110
C -2.6019 -0.4963 -0.9656
C -1.8399 0.1782 0.2106
H -1.3665 0.2661 6.5303
C -1.7700 -1.0833 -2.1395
H 0.0313 -1.8613 2.7289
C 0.4745 -0.1241 -3.4533
S 0.3525 -1.7880 -0.4005
C 1.6376 -0.7374 1.8528
C 1.8136 -1.6361 0.6621
C 2.4534 0.4145 1.9817
H 2.9063 2.1681 3.1377
N 1.6119 0.1915 -1.5500
H 1.7375 1.1695 -1.7991
H 0.4459 -0.4054 -5.6149
H 1.6835 -1.5225 -2.5285
H -1.3962 -2.0822 -1.9136
H -2.2836 0.1687 -5.0736
H 1.9808 -2.6664 0.9804
H 0.0720 1.0099 0.8120
C -0.6016 0.4621 5.7891
C 2.2961 1.2826 3.0314
C -1.3250 0.5889 -4.7826
S -1.5211 1.3866 -3.1022
H -2.5043 0.9187 0.6578
H -3.2703 0.2423 -1.4037
H 3.1980 0.6089 1.2211
C -0.2017 -0.4981 -4.7458
H 2.6563 -1.3132 0.0572

Structure: c1cnc2cc(CS[C@]34CCCC[C@@]35SCC[C@@H]5NN4)ccc2n1

22
C6H11NO4
C -0.3464 1.3780 2.5273
N 1.2476 -2.0193 0.6309
H -0.1890 -1.8727 -1.5699
H 0.0129 0.4728 -2.4807
C 0.8629 0.3551 0.8374
O -0.1345 0.2294 1.6946
H -1.1233 -1.2557 -0.1957
H -1.1894 1.1247 3.1585
C 0.9777 -0.8270 -0.1348
H 2.4027 0.3102 -0.7452
H -2.8627 0.0191 -1.3809
H 1.3181 -2.8042 -0.0046
H 2.1470 -1.9335 1.0882
O -1.2168 1.2997 -0.9725
H -0.5718 2.2396 1.9045
O 1.9997 -0.5116 -1.0572
H 0.5387 1.5783 3.1245
C -2.0871 0.5993 -1.8656
C -0.3294 -1.0197 -0.9013
H -2.3875 1.1612 -2.7399
O 1.6262 1.2915 0.7966
C -0.6956 0.1848 -1.7142

Structure: COC(=O)[C@](N)(O)C[C@H]1CO1

22
C6H11NO4
C 0.5291 0.3677 -0.7273
H 2.8215 -0.2176 -2.1864
O -1.7407 -1.1304 -0.2336
H -3.1915 -2.1966 0.7980
H -0.8868 1.7255 1.7397
C -3.0449 -1.7252 -0.1696
H -0.1647 0.8658 -1.4053
O -0.1448 1.6815 1.1245
H 0.6775 -0.6541 -1.0697
C 2.9445 0.6682 -1.5762
N 0.6715 -0.5502 1.5163
H 0.4052 -0.4202 2.4833
C -1.5108 -0.2037 0.6880
O 2.9577 0.4255 -0.1667
H 1.6627 -0.3702 1.4216
H 3.6786 1.3855 -1.9180
H -3.8096 -0.9688 -0.3216
O -2.3227 0.1664 1.5031
H 1.7834 2.1573 -0.4637
C -0.0823 0.3424 0.6685
C 1.8324 1.1122 -0.7407
H -3.0654 -2.4611 -0.9643

Structure: COC(=O)[C@](N)(O)C[C@@H]1CO1

21
C9H9ClN2
H 1.8515 0.7619 -0.5421
H 2.7907 0.5378 -1.8549
C -0.7279 1.5439 1.8429
H 1.0170 -0.4299 -3.0715
C -0.8820 -0.9966 0.7217
H -0.7674 0.8445 -2.1110
C -0.6694 0.1049 -0.1082
H -0.4336 2.2367 -0.1605
C -0.5955 1.3724 0.4698
C -0.9355 0.4304 2.6447
H -0.6743 2.5263 2.2879
N 1.8407 0.7077 -1.5534
H -0.9408 -1.9882 0.2937
H -1.1207 -0.8789 -1.9553
H -1.1810 -1.6958 2.7358
N 1.6966 -2.7273 -1.0484
C 1.3714 -1.6989 -1.4671
C -0.4873 -0.0703 -1.5907
C 0.9673 -0.3711 -1.9841
C -1.0154 -0.8423 2.0957
Cl -1.1044 0.6327 4.3552

Structure: N#C[C@H](N)Cc1ccc(Cl)cc1

26
C8H15NO2
H -2.5512 -2.4678 -1.0456
H -1.4102 -2.0011 -2.3078
H -0.6279 -2.8237 0.5395
H 0.5345 -2.3158 -0.6873
C -0.4137 0.2127 -1.0986
N 0.4344 0.9403 -0.1739
H 0.5017 -1.5175 0.8910
C 1.6790 1.0096 -0.4052
C -2.0116 -1.6255 -1.4786
H -1.4178 0.0193 1.5025
O 0.8327 2.2755 2.0570
C -0.1190 -1.9597 0.1118
H 0.1716 -0.1628 -1.9479
H -2.7380 0.2840 0.3598
C 2.1373 2.3292 1.8081
C -2.0143 -0.4483 0.7205
H 3.1051 2.5384 -0.0619
O 2.9177 2.8379 2.5668
C -1.1379 -0.9567 -0.4209
H -1.1589 0.9136 -1.4805
H -2.5660 -1.2765 1.1665
H 2.1131 0.5421 -1.2952
H 3.4563 1.0516 0.7532
C 2.6369 1.7248 0.4967
H -2.7461 -0.9252 -1.8790
H 0.3920 1.8016 1.3090

Structure: CC(C)(C)C/N=C/CC(=O)O